Reaction energies (computed, isolated molecules, 298.15 K, ±0.6 kcal/mol):

reaction	type	ΔH (kcal/mol)	ΔG (kcal/mol)
O=c1cc[nH]cc1 + nitric acid (O[N+](=O)[O-]) ⇌ O=c1cc[nH]cc1[N+](=O)[O-] + water (O)	nitration of the aromatic ring with nitric acid	-23.8	-23.0
O=c1cc[nH]cc1 + chlorine (ClCl) ⇌ O=c1cc[nH]cc1Cl + hydrogen chloride (Cl)	chlorination of the aromatic ring	-27.0	-26.9
O=c1ccn(Br)cc1 + nitric acid (O[N+](=O)[O-]) ⇌ O=c1ccn(Br)cc1[N+](=O)[O-] + water (O)	nitration of the aromatic ring with nitric acid	-22.8	-21.8
O=c1ccn(Br)cc1 + chlorine (ClCl) ⇌ O=c1ccn(Br)cc1Cl + hydrogen chloride (Cl)	chlorination of the aromatic ring	-26.6	-26.5
O=c1ccn(F)cc1 + nitric acid (O[N+](=O)[O-]) ⇌ O=c1ccn(F)cc1[N+](=O)[O-] + water (O)	nitration of the aromatic ring with nitric acid	-21.8	-20.8
O=c1ccn(F)cc1 + nitric acid (O[N+](=O)[O-]) ⇌ O=c1ccn(F)c([N+](=O)[O-])c1 + water (O)	nitration of the aromatic ring with nitric acid	-18.3	-16.8
O=C1CC(=O)NC(=O)N1 + chlorine (ClCl) ⇌ O=C1NC(=O)C(Cl)C(=O)N1 + hydrogen chloride (Cl)	chlorination of a saturated carbon	-20.3	-19.8
C#CC1CC1=O + methylamine (CN) ⇌ C#CC1CC1=NC + water (O)	imine formation with methylamine	-6.2	-5.0
C#CC1CC1=O + methanol (CO) ⇌ C#CC1CC1(O)OC	addition of methanol to the carbonyl group	-23.5	-10.5
C#CCC1CC1=O + hydrogen cyanide (C#N) ⇌ C#CCC1CC1(O)C#N	addition of hydrogen cyanide to the carbonyl group	-27.1	-15.5
C#CCC1CC1=O + methanol (CO) ⇌ C#CCC1CC1(O)OC	addition of methanol to the carbonyl group	-22.5	-9.3
C=C(C)C1CC1=O + hydrogen ([H][H]) ⇌ CC(C)C1CC1=O	hydrogenation of the C=C bond	-28.6	-19.8
C=C(C)C1CC1=O + hydrogen chloride (Cl) ⇌ CC(CCl)C1CC1=O	addition of hydrogen chloride to the C=C bond	-12.9	-2.2
C=CCC1CC1=O + hydrogen bromide (Br) ⇌ O=C1CC1CCCBr	addition of hydrogen bromide to the C=C bond	-17.9	-6.8
C=CCC1CC1=O + hydrogen chloride (Cl) ⇌ CC(Cl)CC1CC1=O	addition of hydrogen chloride to the C=C bond	-18.1	-7.3